## Geometry of O=C(O)CC(=O)SCc1ccco1, C8H8O4S, calculated (isolated molecules, Å, at the energy minimum)

21
C8H8O4S
C -1.915 0.674 0.454
O 3.721 -2.067 -0.379
H 1.812 -1.167 -1.821
H 2.631 0.393 -2.028
O -3.022 0.759 -0.336
H -4.720 -0.396 -0.585
C 1.308 0.269 -0.339
H -1.363 2.690 0.067
H -3.601 -1.995 1.325
C 3.489 -0.902 -0.550
C -3.208 -1.086 0.906
S 0.214 1.410 -1.131
H 4.981 -0.334 0.417
H -1.221 -0.751 1.932
C -3.795 -0.321 -0.045
O 1.253 -0.015 0.831
C 2.307 -0.350 -1.301
C -1.974 -0.437 1.232
O 4.273 0.088 -0.085
H -0.272 1.809 1.160
C -0.897 1.729 0.275

Rotational constants (GHz): 1.606, 0.338, 0.307